Proton affinities of NCCOc1cnnnc1 (calculated, isolated molecules, 298.15 K, from a machine-learned potential, ±2 kJ/mol)

{"ion_formed": "NCCOc1cn[nH+]nc1", "atom": "N", "proton_affinity_kj_per_mol": 939}
{"ion_formed": "NCCOc1cnn[nH+]c1", "atom": "N", "proton_affinity_kj_per_mol": 905}
{"ion_formed": "[NH3+]CCOc1cnnnc1", "atom": "N", "proton_affinity_kj_per_mol": 871}